Computed conformers (gas phase, atoms numbered as in the SMILES, hydrogens last, ±0.4 kJ/mol)

COC(=O)/C=C/OCC(=O)O:

| conformer | shape | ΔE (kJ/mol) |
| --- | --- | --- |
| 1 | C1-O2-C3-O4 0°; O2-C3-C5-C6 179°; C5-C6-O7-C8 0°; C6-O7-C8-C9 76°; O7-C8-C9-O10 7° | 0.0 |
| 2 | C1-O2-C3-O4 0°; O2-C3-C5-C6 180°; C5-C6-O7-C8 0°; C6-O7-C8-C9 -180°; O7-C8-C9-O10 1° | 2.0 |
| 3 | C1-O2-C3-O4 0°; O2-C3-C5-C6 0°; C5-C6-O7-C8 0°; C6-O7-C8-C9 76°; O7-C8-C9-O10 8° | 2.2 |
| 4 | C1-O2-C3-O4 0°; O2-C3-C5-C6 -180°; C5-C6-O7-C8 0°; C6-O7-C8-C9 -180°; O7-C8-C9-O10 180° | 2.9 |
| 5 | C1-O2-C3-O4 0°; O2-C3-C5-C6 0°; C5-C6-O7-C8 0°; C6-O7-C8-C9 -180°; O7-C8-C9-O10 0° | 4.2 |

COC(=O)/C=C\OCC(=O)O:

| conformer | shape | ΔE (kJ/mol) |
| --- | --- | --- |
| 1 | C1-O2-C3-O4 0°; O2-C3-C5-C6 -163°; C5-C6-O7-C8 -141°; C6-O7-C8-C9 92°; O7-C8-C9-O10 -172°; hydrogen bond O11-H···O4 1.86 Å | 0.0 |
| 2 | C1-O2-C3-O4 0°; O2-C3-C5-C6 -20°; C5-C6-O7-C8 145°; C6-O7-C8-C9 -95°; O7-C8-C9-O10 174° | 9.7 |

COC(=O)/C=C/OCC=O:

| conformer | shape | ΔE (kJ/mol) |
| --- | --- | --- |
| 1 | C1-O2-C3-O4 0°; O2-C3-C5-C6 -180°; C5-C6-O7-C8 0°; C6-O7-C8-C9 179°; O7-C8-C9-O10 179° | 0.0 |
| 2 | C1-O2-C3-O4 0°; O2-C3-C5-C6 -180°; C5-C6-O7-C8 0°; C6-O7-C8-C9 72°; O7-C8-C9-O10 -167° | 0.3 |
| 3 | C1-O2-C3-O4 0°; O2-C3-C5-C6 2°; C5-C6-O7-C8 0°; C6-O7-C8-C9 -180°; O7-C8-C9-O10 -179° | 2.9 |
| 4 | C1-O2-C3-O4 0°; O2-C3-C5-C6 178°; C5-C6-O7-C8 -1°; C6-O7-C8-C9 77°; O7-C8-C9-O10 0° | 5.6 |
| 5 | C1-O2-C3-O4 0°; O2-C3-C5-C6 177°; C5-C6-O7-C8 177°; C6-O7-C8-C9 -71°; O7-C8-C9-O10 6° | 9.1 |

COC(=O)/C=C/OCCN:

| conformer | shape | ΔE (kJ/mol) |
| --- | --- | --- |
| 1 | C1-O2-C3-O4 0°; O2-C3-C5-C6 179°; C5-C6-O7-C8 0°; C6-O7-C8-C9 179°; O7-C8-C9-N10 -65° | 0.0 |
| 2 | C1-O2-C3-O4 0°; O2-C3-C5-C6 -180°; C5-C6-O7-C8 1°; C6-O7-C8-C9 178°; O7-C8-C9-N10 -62° | 1.0 |
| 3 | C1-O2-C3-O4 0°; O2-C3-C5-C6 -1°; C5-C6-O7-C8 0°; C6-O7-C8-C9 179°; O7-C8-C9-N10 -65° | 2.7 |
| 4 | C1-O2-C3-O4 0°; O2-C3-C5-C6 0°; C5-C6-O7-C8 0°; C6-O7-C8-C9 -178°; O7-C8-C9-N10 62° | 3.6 |
| 5 | C1-O2-C3-O4 0°; O2-C3-C5-C6 180°; C5-C6-O7-C8 0°; C6-O7-C8-C9 179°; O7-C8-C9-N10 -178° | 5.0 |

COC(=O)/C=C/OCCO:

| conformer | shape | ΔE (kJ/mol) |
| --- | --- | --- |
| 1 | C1-O2-C3-O4 0°; O2-C3-C5-C6 179°; C5-C6-O7-C8 0°; C6-O7-C8-C9 179°; O7-C8-C9-O10 -64° | 0.0 |
| 2 | C1-O2-C3-O4 0°; O2-C3-C5-C6 1°; C5-C6-O7-C8 0°; C6-O7-C8-C9 -178°; O7-C8-C9-O10 64° | 2.7 |
| 3 | C1-O2-C3-O4 0°; O2-C3-C5-C6 -179°; C5-C6-O7-C8 1°; C6-O7-C8-C9 83°; O7-C8-C9-O10 63° | 6.6 |
| 4 | C1-O2-C3-O4 0°; O2-C3-C5-C6 180°; C5-C6-O7-C8 178°; C6-O7-C8-C9 173°; O7-C8-C9-O10 -64° | 7.5 |
| 5 | C1-O2-C3-O4 0°; O2-C3-C5-C6 -179°; C5-C6-O7-C8 0°; C6-O7-C8-C9 -180°; O7-C8-C9-O10 180° | 9.1 |

COC(=O)CO/C=C/C(C)C:

| conformer | shape | ΔE (kJ/mol) |
| --- | --- | --- |
| 1 | C1-O2-C3-O4 -3°; O2-C3-C5-O6 -29°; C3-C5-O6-C7 -69°; C5-O6-C7-C8 0°; C7-C8-C9-C10 120° | 0.0 |
| 2 | C1-O2-C3-O4 1°; O2-C3-C5-O6 -165°; C3-C5-O6-C7 72°; C5-O6-C7-C8 1°; C7-C8-C9-C10 117° | 1.2 |
| 3 | C1-O2-C3-O4 -1°; O2-C3-C5-O6 162°; C3-C5-O6-C7 -73°; C5-O6-C7-C8 0°; C7-C8-C9-C10 120° | 1.2 |
| 4 | C1-O2-C3-O4 3°; O2-C3-C5-O6 31°; C3-C5-O6-C7 68°; C5-O6-C7-C8 1°; C7-C8-C9-C10 122° | 2.4 |